Electron affinities of radicals, calculated (gas phase, 298.15 K, from a machine-learned potential, ±2 kJ/mol)

radical	anion	electron affinity (kJ/mol)
CC(=O)N1CC[N]CC1	CC(=O)N1CC[N-]CC1	117.9
[CH2]C(=O)N1CCNCC1	[CH2-]C(=O)N1CCNCC1	163.1
CC(=O)[C]1CCC(=O)C(CO)C1	CC(=O)[C-]1CCC(=O)C(CO)C1	196.0
CC(=O)C1CCC(=O)[C](CO)C1	CC(=O)C1CCC(=O)[C-](CO)C1	211.5
CC(=O)C1C[CH]C(=O)C(CO)C1	CC(=O)C1C[CH-]C(=O)C(CO)C1	222.5
[CH2]C(=O)C1CCC(=O)C(CO)C1	[CH2-]C(=O)C1CCC(=O)C(CO)C1	223.4
CSc1ccc2c(c1)[N]C=C2	CSc1ccc2cc[n-]c2c1	245.9
O=C(O)C1C[CH]C1=O	O=C(O)C1C[CH-]C1=O	259.5
CC(=O)C1CCC(=O)C(C[O])C1	CC(=O)C1CCC(=O)C(C[O-])C1	260.3
[O]Cc1nsnc1[N+](=O)[O-]	O=[N+]([O-])c1nsnc1C[O-]	273.4
O=C(O)[C]1CCC1=O	O=C(O)[C-]1CCC1=O	299.6
[O]C(=O)c1cocc1F	O=C([O-])c1cocc1F	363.6
[O]C(=O)C1CCC1=O	O=C([O-])C1CCC1=O	368.6
O=C[N]C(=O)O	O=C[N-]C(=O)O	405.5
[O]C(=O)NC=O	O=CNC(=O)[O-]	412.2